Calculated reaction thermochemistry (gas phase, 298.15 K, machine-learned potential, ±3 kJ/mol)

reaction: reaction enthalpy (kJ/mol)
CC(=O)c1cocc1C + hydrogen cyanide, C#N -> Cc1cocc1C(C)(O)C#N: -28
CC(=O)c1cocc1C + methane, C -> acetaldehyde, CC=O + Cc1cocc1C: 46
CC(=O)c1cocc1C + chlorine, ClCl -> CC(=O)c1coc(Cl)c1C + hydrogen chloride, Cl: -112
CC(=O)c1cocc1C + chlorine, ClCl -> Cc1cocc1C(=O)CCl + hydrogen chloride, Cl: -102
CC(=O)c1cocc1C + hydrogen, [H][H] -> Cc1cocc1C(C)O: -45
CC(=O)c1cocc1C + chlorine, ClCl -> CC(=O)c1cocc1CCl + hydrogen chloride, Cl: -114
CC(=O)c1cocc1C + hydroxylamine, NO -> CC(=NO)c1cocc1C + water, O: -42
CC(=O)c1cocc1C + water, O -> Cc1cocc1C(C)(O)O: -8
CC(=O)c1cocc1C(C)(C)C + hydrogen, [H][H] -> CC(O)c1cocc1C(C)(C)C: -43
CC(=O)c1cocc1C(C)(C)C + hydroxylamine, NO -> CC(=NO)c1cocc1C(C)(C)C + water, O: -35
CC(=O)c1cocc1C(C)(C)C + chlorine, ClCl -> CC(C)(C)c1cocc1C(=O)CCl + hydrogen chloride, Cl: -101
CC(=O)c1cocc1C(C)(C)C + methane, C -> acetaldehyde, CC=O + Cc1cocc1C(C)(C)C: 45
CC(=O)c1cocc1C(C)(C)C + hydrogen cyanide, C#N -> CC(C)(C)c1cocc1C(C)(O)C#N: -16
CC(=O)c1cocc1C(C)(C)C + methylamine, CN -> CN=C(C)c1cocc1C(C)(C)C + water, O: 7
CC(=O)c1cocc1C(C)(C)C + chlorine, ClCl -> CC(=O)c1c(C(C)(C)C)coc1Cl + hydrogen chloride, Cl: -104
CC(=O)c1cocc1C(C)(C)C + chlorine, ClCl -> CC(=O)c1cocc1C(C)(C)CCl + hydrogen chloride, Cl: -124
CC(=O)c1cocc1C(C)C + chlorine, ClCl -> CC(=O)c1c(C(C)C)coc1Cl + hydrogen chloride, Cl: -108
CC(=O)c1cocc1C(C)C + water, O -> CC(C)c1cocc1C(C)(O)O: -3
CC(=O)c1cocc1C(C)C + chlorine, ClCl -> CC(=O)c1coc(Cl)c1C(C)C + hydrogen chloride, Cl: -108
CC(=O)c1cocc1C(C)C + nitric acid, O[N+](=O)[O-] -> CC(=O)c1coc([N+](=O)[O-])c1C(C)C + water, O: -93
CC(=O)c1cocc1C(C)C + methane, C -> acetaldehyde, CC=O + Cc1cocc1C(C)C: 51
CC(=O)c1cocc1C(C)C + hydrogen cyanide, C#N -> CC(C)c1cocc1C(C)(O)C#N: -24
CC(=O)c1cocc1C(C)C + hydrogen, [H][H] -> CC(C)c1cocc1C(C)O: -42
CC(=O)c1cocc1C(C)C + chlorine, ClCl -> CC(C)c1cocc1C(=O)CCl + hydrogen chloride, Cl: -102